Conformers, calculated (gas phase, atoms numbered as in the SMILES, hydrogens last, machine-learned potential, ±0.1 kcal/mol):

OCc1nccs1:

| conformer | shape | energy above the lowest (kcal/mol) |
| --- | --- | --- |
| 1 | H8-O1-C2-C3 -16°; O1-C2-C3-N4 16°; hydrogen bond O1-H···N4 2.11 Å | 0.00 |
| 2 | H8-O1-C2-C3 167°; O1-C2-C3-N4 166° | 1.41 |
| 3 | H8-O1-C2-C3 -58°; O1-C2-C3-N4 -95° | 2.47 |

Oc1csc(-c2ccccc2)n1:

| conformer | shape | energy above the lowest (kcal/mol) |
| --- | --- | --- |
| 1 | H13-O1-C2-C3 180°; S4-C5-C6-C7 180° | 0.00 |
| 2 | H13-O1-C2-C3 -1°; S4-C5-C6-C7 -180° | 3.04 |

Oc1csc(C(F)(F)F)n1:

| conformer | shape | energy above the lowest (kcal/mol) |
| --- | --- | --- |
| 1 | H11-O1-C2-C3 -180°; S4-C5-C6-F7 179° | 0.00 |
| 2 | H11-O1-C2-C3 0°; S4-C5-C6-F7 -179° | 3.30 |

Oc1csc(S)n1:

| conformer | shape | energy above the lowest (kcal/mol) |
| --- | --- | --- |
| 1 | H8-O1-C2-C3 180°; S4-C5-S6-H10 180° | 0.00 |
| 2 | H8-O1-C2-C3 180°; S4-C5-S6-H10 -2° | 0.11 |
| 3 | H8-O1-C2-C3 0°; S4-C5-S6-H10 -179° | 2.90 |
| 4 | H8-O1-C2-C3 1°; S4-C5-S6-H10 -1° | 3.27 |

Sc1csc(C2CC2)n1:

| conformer | shape | energy above the lowest (kcal/mol) |
| --- | --- | --- |
| 1 | H10-S1-C2-C3 -180°; S4-C5-C6-C7 -148° | 0.00 |
| 2 | H10-S1-C2-C3 3°; S4-C5-C6-C7 -146° | 0.41 |

Sc1cscn1:

| conformer | shape | energy above the lowest (kcal/mol) |
| --- | --- | --- |
| 1 | H7-S1-C2-C3 -180° | 0.00 |
| 2 | H7-S1-C2-C3 0° | 0.58 |